Molecules relaxed and distorted: calculated positions (Å); atoms in the order of the SMILES, hydrogens last

## C=C(/C=C/C#N)[N+](=O)[O-]

Relaxed:
13
positions
C 0.65 1.33 -1.04
C 0.65 0.52 0.02
C -0.14 -0.69 0.21
C -1.38 -0.80 -0.28
C -2.13 -2.01 -0.16
N -2.76 -2.98 -0.07
N 1.56 0.86 1.14
O 2.28 1.83 1.03
O 1.53 0.11 2.11
H 0.03 1.09 -1.89
H 1.28 2.20 -1.06
H 0.30 -1.49 0.77
H -1.87 0.02 -0.79

6.50 eV higher:
13
positions
C 0.62 1.26 -1.14
C 0.60 0.64 0.10
C -0.09 -0.72 0.24
C -1.35 -0.72 -0.46
C -2.04 -2.04 -0.24
N -2.85 -2.91 -0.29
N 1.44 0.78 1.05
O 2.27 1.65 1.03
O 1.52 0.10 1.92
H 0.03 1.24 -1.81
H 1.23 2.40 -0.83
H 0.27 -1.36 0.95
H -1.91 -0.08 -0.59

## C=C(/C=C\c1cccs1)CO

1.95 eV higher:
21
positions
C 1.76 0.79 -2.62
C 0.82 0.62 -1.68
C 0.56 1.55 -0.69
C -0.09 1.67 0.50
C -0.60 0.49 1.27
C 0.25 -0.60 1.69
C -0.55 -1.53 2.44
C -1.94 -1.11 2.69
S -2.14 0.37 1.94
C 0.12 -0.79 -1.54
O -1.25 -0.65 -1.60
H 2.07 0.07 -3.30
H 2.34 1.68 -2.64
H 0.84 2.60 -1.07
H -0.30 2.59 0.94
H 1.30 -0.78 1.45
H -0.16 -2.45 2.79
H -2.57 -1.57 3.16
H 0.42 -1.32 -2.52
H 0.61 -1.38 -0.74
H -1.52 -0.48 -0.73

Relaxed:
21
positions
C 1.77 0.80 -2.59
C 0.88 0.56 -1.62
C 0.54 1.65 -0.70
C -0.10 1.64 0.49
C -0.54 0.48 1.26
C 0.19 -0.61 1.67
C -0.55 -1.51 2.47
C -1.84 -1.09 2.67
S -2.14 0.40 1.90
C 0.20 -0.79 -1.56
O -1.21 -0.71 -1.58
H 2.03 0.05 -3.31
H 2.27 1.76 -2.67
H 0.84 2.63 -1.05
H -0.31 2.61 0.93
H 1.23 -0.73 1.42
H -0.16 -2.43 2.88
H -2.62 -1.58 3.23
H 0.48 -1.34 -2.46
H 0.54 -1.36 -0.70
H -1.51 -0.45 -0.70

## C[S@](=O)COC(=O)/C=C/F

Relaxed:
17
positions
C 1.29 -0.24 -1.77
S 1.40 -1.80 -0.91
O 0.22 -2.60 -1.32
C 1.08 -1.16 0.76
O -0.14 -0.45 0.83
C -0.05 0.91 0.91
O 0.99 1.50 0.96
C -1.37 1.55 0.91
C -2.49 0.85 0.73
F -3.67 1.45 0.71
H 0.27 0.15 -1.67
H 2.02 0.46 -1.37
H 1.49 -0.45 -2.82
H 1.92 -0.54 1.06
H 0.97 -2.04 1.39
H -1.39 2.62 1.03
H -2.54 -0.22 0.59

3.17 eV higher:
17
positions
C 1.27 -0.24 -1.90
S 1.28 -1.79 -0.84
O 0.19 -2.64 -1.33
C 1.09 -1.32 0.78
O -0.16 -0.41 0.80
C -0.10 0.94 0.83
O 0.93 1.52 1.00
C -1.52 1.49 0.82
C -2.45 0.74 0.65
F -3.73 1.49 0.69
H 0.32 0.19 -1.67
H 1.97 0.48 -1.51
H 1.41 -0.44 -2.83
H 1.83 -0.58 1.15
H 0.91 -2.08 1.33
H -1.38 2.62 1.08
H -2.48 -0.25 0.60

## CC(=O)N(Br)C(=O)O

Relaxed:
12
positions
C -0.81 -1.19 -1.20
C -0.28 0.06 -0.56
O -0.37 1.15 -1.11
N 0.32 -0.05 0.68
Br 0.46 -1.69 1.52
C 0.91 1.04 1.43
O 1.42 0.84 2.49
O 0.82 2.21 0.84
H -0.02 -1.92 -1.34
H -1.58 -1.64 -0.58
H -1.23 -0.90 -2.16
H 0.35 2.10 -0.02

0.19 eV higher:
12
positions
C -0.81 -1.20 -1.19
C -0.31 0.06 -0.56
O -0.35 1.13 -1.11
N 0.34 0.00 0.72
Br 0.45 -1.67 1.53
C 0.90 1.04 1.46
O 1.41 0.82 2.49
O 0.81 2.23 0.85
H 0.02 -1.94 -1.33
H -1.57 -1.64 -0.59
H -1.25 -0.91 -2.15
H 0.32 2.13 0.00

## CC(=O)NCOCOCC(C)C

1.17 eV higher:
29
positions
C 2.58 2.24 -0.18
C 1.15 2.03 0.26
O 0.22 2.63 -0.25
N 0.94 1.14 1.28
C 1.88 0.13 1.67
O 2.02 -0.93 0.74
C 1.08 -1.95 0.91
O -0.50 -1.46 0.71
C -0.56 -1.21 -0.61
C -2.04 -0.93 -0.72
C -2.45 0.22 0.19
C -2.37 -0.61 -2.17
H 3.19 2.57 0.66
H 3.00 1.31 -0.56
H 2.58 2.99 -0.96
H -0.04 0.91 1.42
H 1.57 -0.27 2.63
H 2.87 0.58 1.76
H 1.36 -2.72 0.19
H 1.14 -2.34 1.93
H 0.02 -0.33 -0.92
H -0.27 -2.05 -1.26
H -2.57 -1.83 -0.42
H -2.26 -0.02 1.24
H -1.91 1.13 -0.06
H -3.52 0.42 0.09
H -3.44 -0.42 -2.29
H -1.84 0.29 -2.49
H -2.09 -1.42 -2.84

Relaxed:
29
positions
C 2.58 2.24 -0.18
C 1.15 2.03 0.26
O 0.22 2.63 -0.25
N 0.94 1.14 1.28
C 1.88 0.13 1.67
O 2.02 -0.93 0.74
C 1.08 -1.95 0.91
O -0.24 -1.55 0.74
C -0.56 -1.21 -0.61
C -2.04 -0.93 -0.72
C -2.45 0.22 0.19
C -2.37 -0.61 -2.17
H 3.19 2.57 0.66
H 3.00 1.31 -0.56
H 2.58 2.99 -0.96
H -0.04 0.91 1.42
H 1.57 -0.27 2.63
H 2.87 0.58 1.76
H 1.36 -2.72 0.19
H 1.14 -2.34 1.93
H 0.02 -0.33 -0.92
H -0.27 -2.05 -1.26
H -2.57 -1.83 -0.42
H -2.26 -0.02 1.24
H -1.91 1.13 -0.06
H -3.52 0.42 0.09
H -3.44 -0.42 -2.29
H -1.84 0.29 -2.49
H -2.09 -1.42 -2.84

## FC(F)(F)Cc1ccccc1

Relaxed:
18
positions
F 1.70 1.06 -1.97
C 1.45 1.84 -0.92
F 2.35 1.55 0.02
F 1.68 3.11 -1.30
C 0.04 1.68 -0.42
C -0.27 0.28 0.02
C -0.77 -0.65 -0.89
C -1.05 -1.95 -0.48
C -0.82 -2.33 0.83
C -0.32 -1.41 1.74
C -0.05 -0.11 1.34
H -0.62 1.99 -1.24
H -0.09 2.39 0.40
H -0.95 -0.35 -1.91
H -1.44 -2.66 -1.20
H -1.04 -3.35 1.15
H -0.15 -1.70 2.77
H 0.34 0.61 2.05

1.20 eV higher:
18
positions
F 1.71 1.02 -1.98
C 1.43 1.89 -0.97
F 2.34 1.58 0.02
F 1.70 3.16 -1.32
C 0.07 1.69 -0.40
C -0.27 0.26 0.01
C -0.80 -0.56 -0.89
C -1.02 -1.94 -0.51
C -0.90 -2.30 0.90
C -0.39 -1.35 1.74
C -0.01 -0.14 1.34
H -0.66 1.99 -1.25
H -0.13 2.37 0.45
H -0.94 -0.29 -1.96
H -1.41 -2.61 -1.27
H -1.03 -3.39 1.17
H -0.16 -1.77 2.85
H 0.35 0.63 2.13